Acidities, calculated (isolated molecules, 298.15 K, ±2 kJ/mol)

**C#CC1CN(C2CC2)CCO1**

ion formed,atom,deprotonation enthalpy (kJ/mol)
[C-]#CC1CN(C2CC2)CCO1,C,1567

**C#CC1CN(C=C)CCO1**

ion formed,atom,deprotonation enthalpy (kJ/mol)
[C-]#CC1CN(C=C)CCO1,C,1556

**C#CC1CN(CC)CCO1**

ion formed,atom,deprotonation enthalpy (kJ/mol)
[C-]#CC1CN(CC)CCO1,C,1569